Geometry (calculated, gas phase, Å, at the energy minimum):

22
C8H8N2O4
C -1.170 -0.791 0.433
N 2.186 2.804 -0.218
H -0.899 2.649 1.615
H 1.641 -0.927 -1.451
C -0.988 0.522 0.850
C 2.141 1.564 -0.746
H -2.033 -1.345 0.766
H -0.357 -2.740 -2.008
O 2.977 1.116 -1.509
H 0.558 -3.312 -0.609
O -1.506 -3.345 -0.388
C -0.335 -2.760 -0.915
O -2.972 0.587 2.165
C -2.003 1.163 1.757
C 0.958 0.736 -0.321
H 1.460 3.116 0.397
O -1.730 2.435 2.068
C -0.221 -1.350 -0.412
C 0.862 -0.564 -0.794
N 0.048 1.283 0.492
H -1.563 -4.248 -0.703
H 2.946 3.407 -0.471

Structure: NC(=O)c1cc(CO)cc(C(=O)O)n1

18
C6H7N3O2
H 1.686 1.800 0.161
O -0.506 2.883 1.364
C -1.504 0.832 0.831
H -3.187 -1.144 0.919
H 2.739 -2.227 -1.916
H 1.067 -2.303 -1.392
H 0.331 3.343 1.272
H -2.254 -2.244 0.040
C 2.045 -0.575 -0.959
C 0.786 1.205 0.215
H -2.427 1.175 1.275
N -2.488 -1.281 0.212
N 1.944 -1.821 -1.461
C 0.779 -0.068 -0.318
C -0.395 1.655 0.806
N -0.276 -0.893 -0.306
O 3.055 0.105 -1.002
C -1.396 -0.441 0.259

Structure: NC(=O)c1cc(O)cc(N)n1

20
C7H7F3N2S
H 1.418 -0.009 2.706
F 2.767 2.139 0.475
C 0.896 -0.150 1.772
H -2.087 -1.523 -1.530
C 0.152 0.640 -0.373
F 0.886 3.181 0.527
C 0.242 -1.351 1.483
S 0.293 -2.639 2.681
N -0.426 -1.568 0.356
C 0.839 0.848 0.818
C -0.466 -0.588 -0.558
H -2.293 0.779 -2.177
N -1.532 0.266 -2.601
C -1.220 -0.923 -1.820
H -1.836 0.004 -3.528
F 1.737 2.399 2.346
H -0.581 -1.569 -2.424
C 1.557 2.149 1.046
H -0.435 -3.480 1.941
H 0.090 1.395 -1.140

Structure: NCc1cc(C(F)(F)F)cc(S)n1